Tautomers (calculated, isolated molecules, 298.15 K, from a machine-learned potential, ±0.4 kcal/mol)

tautomer A      tautomer B      ΔH (A to B) (kcal/mol)  ΔG (A to B) (kcal/mol)
CCN1CC(F)C=C1O  CCN1CC(F)CC1=O  -24.7                   -25.2